**Enthalpies of isomers of C6H8BNO3 (calculated, gas phase, 298.15 K, machine-learned potential, ±0.02 eV)**

isomer	relative enthalpy (eV)
COc1cc(B(O)O)ccn1	0.000
CC#C[C@](O)(C#N)CB(O)O	1.779